Calculated positions (Å) and forces (eV/Å, ±0.009), distorted molecules. Atoms in the order of the SMILES, hydrogens last

COc1ccc(CN(C=O)CC#N)cc1

Energy above the relaxed shape: 0.53 eV

27
positions, forces
C -3.41 1.48 -2.57 -0.92 0.18 -0.92
O -2.97 1.83 -1.30 -0.62 0.69 0.17
C -2.12 1.01 -0.72 2.31 -1.06 0.48
C -1.56 -0.13 -1.34 0.34 0.86 2.77
C -0.61 -0.88 -0.62 -0.39 -2.00 -2.94
C -0.18 -0.58 0.63 1.33 -0.42 0.64
C 0.91 -1.38 1.32 -1.47 0.72 0.60
N 2.14 -0.68 1.44 1.34 0.77 -0.20
C 2.73 -0.39 2.63 2.36 1.25 -0.56
O 3.80 0.21 2.79 -1.94 -1.03 -0.50
C 2.83 -0.21 0.22 -2.21 -0.80 0.35
C 3.01 -1.30 -0.72 0.62 -2.10 -1.39
N 3.13 -2.22 -1.44 -0.29 1.79 1.32
C -0.68 0.56 1.19 -0.46 2.26 2.06
C -1.60 1.38 0.55 -0.93 -0.34 -0.81
H -3.92 0.50 -2.57 0.13 0.22 0.03
H -2.60 1.44 -3.31 -0.15 0.10 0.22
H -4.15 2.26 -2.86 0.52 -0.52 0.05
H -1.87 -0.45 -2.28 -0.44 -0.58 -1.65
H -0.20 -1.82 -1.12 -0.49 1.32 0.65
H 1.05 -2.30 0.83 0.20 -1.15 -0.88
H 0.56 -1.63 2.32 0.16 0.07 0.25
H 2.17 -0.76 3.46 -0.70 -0.40 0.89
H 3.71 0.25 0.53 1.66 0.57 0.39
H 2.20 0.52 -0.26 -0.23 0.40 -0.21
H -0.37 0.92 2.20 -0.07 -0.54 -0.92
H -2.03 2.29 0.99 0.34 -0.27 0.10

CN(C)/C=[O+]/[O-]

Energy above the relaxed shape: 0.59 eV

13
positions, forces
C -0.56 1.38 0.58 -0.62 -0.68 -2.55
N -0.08 0.06 0.01 0.62 6.04 -0.65
C 0.91 0.24 -1.05 1.99 -1.82 0.40
C -0.34 -1.03 0.60 -0.65 -2.79 -0.51
O 0.20 -2.08 0.18 -0.43 -2.15 1.18
O -0.52 -3.31 0.90 0.68 1.35 -0.70
H 0.27 1.99 0.93 0.17 -0.18 0.17
H -1.04 1.93 -0.31 0.58 -0.69 1.49
H -1.29 1.19 1.34 -0.09 0.07 0.19
H 1.11 -0.77 -1.51 -0.23 0.93 0.39
H 0.60 0.90 -1.84 -0.48 0.33 0.11
H 1.91 0.59 -0.63 -1.41 -0.32 -0.42
H -1.18 -1.08 1.26 -0.13 -0.09 0.90

CC(=O)COP(=O)(O)O

Energy above the relaxed shape: 1.32 eV

16
positions, forces
C -0.77 -1.93 1.61 0.93 -1.71 -1.14
C -0.17 -0.67 1.10 -9.02 -3.53 -6.74
O 0.62 -0.05 1.56 7.75 5.43 4.68
C -0.93 -0.15 -0.31 -0.63 -0.49 3.33
O -0.53 1.16 -0.68 -2.63 -0.76 1.43
P 0.90 1.33 -1.18 2.52 -0.48 -4.38
O 1.38 0.07 -1.81 -0.46 1.53 0.57
O 1.78 1.94 -0.10 0.46 -0.09 3.17
O 0.81 2.66 -2.11 -0.03 -2.03 -1.56
H -1.77 -1.88 1.91 -1.26 0.67 0.35
H -0.18 -2.24 2.43 0.49 -0.54 0.83
H -0.77 -2.73 0.83 0.29 0.80 0.53
H -0.64 -0.90 -1.00 -0.13 -0.25 -1.07
H -2.03 -0.13 -0.03 1.32 0.04 -0.74
H 1.61 1.46 0.77 0.41 0.68 -1.18
H 0.80 2.34 -3.07 0.00 0.73 1.92

O=N[C@@H](CCc1ccccc1)c1ccc(F)cc1

Energy above the relaxed shape: 0.63 eV

32
positions, forces
O -1.97 -3.01 1.21 -0.31 -0.11 0.96
N -1.51 -2.74 0.14 0.35 0.22 -1.11
C -0.74 -1.45 0.11 0.78 -0.34 -1.34
C 0.74 -1.85 -0.11 -1.15 -1.39 -1.80
C 1.65 -0.67 -0.28 1.66 -0.52 -0.46
C 1.68 0.25 0.89 -0.59 0.43 0.14
C 1.18 1.57 0.77 0.83 -0.83 0.28
C 1.19 2.40 1.90 -0.24 0.75 -0.42
C 1.65 1.93 3.13 -0.88 0.74 -0.94
C 2.06 0.62 3.22 0.96 -0.78 2.63
C 2.09 -0.21 2.14 0.43 -1.11 -1.06
C -1.30 -0.58 -0.99 1.02 -3.02 -1.49
C -1.29 -1.06 -2.34 -0.94 2.26 1.17
C -1.85 -0.24 -3.32 1.39 -4.10 -2.19
C -2.42 0.91 -3.01 -1.24 4.21 0.37
F -2.90 1.72 -4.00 0.11 -0.68 0.50
C -2.43 1.42 -1.72 -0.24 0.28 0.37
C -1.86 0.62 -0.73 -0.90 2.26 1.41
H -0.81 -0.97 1.03 -0.39 0.71 1.56
H 0.79 -2.53 -1.04 -0.02 1.00 1.03
H 1.04 -2.52 0.69 0.21 -0.01 0.58
H 2.69 -1.07 -0.47 -0.87 0.36 0.27
H 1.40 -0.14 -1.19 -0.20 0.26 -0.14
H 0.89 1.93 -0.21 -0.11 0.05 0.25
H 0.85 3.43 1.76 0.20 -0.55 0.33
H 1.59 2.57 3.97 0.20 0.17 0.43
H 2.42 0.23 4.22 -0.44 0.46 -1.18
H 2.49 -1.25 2.25 -0.46 0.96 -0.11
H -0.89 -1.99 -2.59 0.56 -1.15 -0.28
H -1.86 -0.59 -4.39 0.00 0.54 1.31
H -2.85 2.42 -1.46 0.31 -0.90 -0.45
H -1.87 0.98 0.31 -0.01 -0.17 -0.62

C/N=C(/CF)CC=O

Energy above the relaxed shape: 0.22 eV

16
positions, forces
C 0.44 -2.05 -0.62 -2.01 1.80 -0.59
N 0.88 -0.68 -0.95 1.51 -1.71 -0.82
C 0.28 0.32 -0.52 -1.57 0.68 0.93
C 0.86 1.69 -0.77 -0.25 -0.96 0.36
F -0.15 2.56 -1.09 -0.30 0.49 -0.23
C -1.00 0.24 0.34 2.01 0.54 -0.52
C -0.66 0.24 1.80 -0.57 -0.39 0.75
O 0.45 0.25 2.29 -0.38 0.09 -0.41
H 1.17 -2.75 -0.95 0.77 -0.64 -0.25
H -0.52 -2.23 -1.19 1.03 -0.09 0.84
H 0.28 -2.12 0.46 -0.07 -0.32 -0.01
H 1.31 2.03 0.16 0.23 0.17 0.01
H 1.58 1.64 -1.58 0.07 0.07 -0.02
H -1.58 1.12 0.17 -0.62 0.90 -0.10
H -1.63 -0.58 0.09 -0.27 -0.72 -0.05
H -1.58 0.20 2.43 0.42 0.07 0.10

C=C/C=C(\C(=O)C1CC1)c1ccc(N)cc1

Energy above the relaxed shape: 2.29 eV

31
positions, forces
C -4.19 -2.12 -0.29 -2.90 0.13 -0.39
C -3.40 -1.09 -0.22 4.13 0.95 0.62
C -1.88 -1.33 0.04 -2.42 7.90 -0.39
C -0.92 -0.30 0.18 -4.78 -1.63 -1.34
C -1.38 1.14 -0.04 -1.06 1.05 1.62
O -2.39 1.67 0.50 1.79 -1.54 -1.15
C -0.48 1.96 -0.88 1.21 1.05 -0.58
C -0.17 3.41 -0.43 -1.54 -0.09 1.69
C -0.97 3.20 -1.64 -5.00 -1.39 4.31
C 0.44 -0.65 0.29 1.84 1.36 0.82
C 0.99 -1.80 -0.23 2.71 1.80 1.16
C 2.38 -2.05 -0.06 -0.29 -3.75 -1.17
C 3.23 -1.32 0.75 -5.60 3.14 0.49
N 4.49 -1.53 0.96 4.83 -2.69 0.88
C 2.56 -0.17 1.34 1.21 0.54 -0.48
C 1.28 0.24 1.03 1.24 -4.72 -1.41
H -3.80 -3.08 -0.14 0.32 -1.64 0.12
H -5.27 -1.97 -0.47 0.88 -0.41 0.13
H -3.75 -0.08 -0.32 0.03 0.17 -0.04
H -1.59 -2.26 0.13 1.46 -4.90 0.44
H 0.37 1.46 -1.29 0.17 -0.31 -0.27
H 0.78 3.88 -0.46 1.22 -0.21 -0.50
H -0.67 3.69 0.50 -0.13 -0.18 -0.69
H -2.13 3.30 -1.55 2.35 0.09 -0.05
H -0.63 3.40 -2.53 1.90 0.74 -4.12
H 0.45 -2.40 -0.88 -1.10 -1.37 -1.11
H 2.75 -3.09 -0.47 -0.53 2.24 0.60
H 4.74 -2.53 0.81 0.04 1.41 0.17
H 4.97 -1.13 1.77 -0.76 -0.21 -0.78
H 3.13 0.51 1.96 0.14 -0.30 0.05
H 0.89 1.01 1.56 -1.36 2.77 1.37